## Computed isomers (gas phase, 298.15 K)

### C9H11BrN2O (±2 kJ/mol)

{"isomer": "NC(=O)CC[C@@H](Br)c1ccncc1", "delta_h_relative_to_the_lowest_isomer_listed_kj_per_mol": 0}
{"isomer": "NC[C@@H](Br)NC(=O)c1ccccc1", "delta_h_relative_to_the_lowest_isomer_listed_kj_per_mol": 2}
{"isomer": "Nc1ccc(CNC(=O)CBr)cc1", "delta_h_relative_to_the_lowest_isomer_listed_kj_per_mol": 6}
{"isomer": "NCCC(=O)Nc1cccc(Br)c1", "delta_h_relative_to_the_lowest_isomer_listed_kj_per_mol": 12}
{"isomer": "CC(=O)NCNc1cccc(Br)c1", "delta_h_relative_to_the_lowest_isomer_listed_kj_per_mol": 15}
{"isomer": "NCc1cccc(C(=O)NCBr)c1", "delta_h_relative_to_the_lowest_isomer_listed_kj_per_mol": 21}
{"isomer": "NCCNC(=O)c1cccc(Br)c1", "delta_h_relative_to_the_lowest_isomer_listed_kj_per_mol": 22}
{"isomer": "NCc1cccc(NC(=O)CBr)c1", "delta_h_relative_to_the_lowest_isomer_listed_kj_per_mol": 23}
{"isomer": "Nc1ccc(CN(C=O)CBr)cc1", "delta_h_relative_to_the_lowest_isomer_listed_kj_per_mol": 31}
{"isomer": "CN(Cc1ccncc1)C(=O)CBr", "delta_h_relative_to_the_lowest_isomer_listed_kj_per_mol": 69}
{"isomer": "C[C@@H]1CCc2nnccc2O[C@@H]1Br", "delta_h_relative_to_the_lowest_isomer_listed_kj_per_mol": 170}
{"isomer": "CC(C)c1nc(/C=N/O)ccc1Br", "delta_h_relative_to_the_lowest_isomer_listed_kj_per_mol": 199}

### C8H12 (±0.8 kJ/mol)

{"isomer": "C#C[C@@H]1CC[C@@H](C)C1", "delta_h_relative_to_the_lowest_isomer_listed_kj_per_mol": 0}
{"isomer": "C#C[C@@H]1CC[C@H](C)C1", "delta_h_relative_to_the_lowest_isomer_listed_kj_per_mol": 0}

### C9H16OSi (±2 kJ/mol)

{"isomer": "CCc1ccc([Si](C)(C)C)o1", "delta_h_relative_to_the_lowest_isomer_listed_kj_per_mol": 0}
{"isomer": "C#C[C@@]1([Si](C)(C)C)CCOC1", "delta_h_relative_to_the_lowest_isomer_listed_kj_per_mol": 173}

### C4H3F3N2OS (±2 kJ/mol)

{"isomer": "FC(F)(F)OCc1ncns1", "delta_h_relative_to_the_lowest_isomer_listed_kj_per_mol": 0}
{"isomer": "Nc1ncc(OC(F)(F)F)s1", "delta_h_relative_to_the_lowest_isomer_listed_kj_per_mol": 12}
{"isomer": "COc1nsnc1C(F)(F)F", "delta_h_relative_to_the_lowest_isomer_listed_kj_per_mol": 45}